Relaxed molecules, computed positions (Å). Atoms in no particular order

30
C9H18O3
H 0.750 2.939 -1.200
C 1.510 2.253 -0.831
H -2.304 3.061 -0.067
H -1.877 -0.112 -2.500
C 0.246 -1.644 0.864
H -0.470 -2.009 2.871
H -0.740 -1.330 -3.296
C -0.583 -0.368 0.689
O -1.218 1.500 -0.722
O 0.952 1.314 0.081
H -0.868 2.719 0.922
H -2.307 1.681 1.044
H 1.717 -0.819 2.211
C -0.866 -0.452 -2.676
O 0.073 0.599 -2.921
H 0.115 -3.455 2.050
H -0.582 0.176 1.637
H 1.037 -0.751 -1.618
C 1.691 -1.377 1.273
H 2.228 -0.789 0.534
H -1.615 -0.652 0.474
H 2.218 -2.318 1.424
C -1.693 2.274 0.365
H 1.974 1.754 -1.683
H -1.456 -2.770 1.620
C -0.169 0.616 -0.407
C -0.433 -2.523 1.910
H 0.244 -2.195 -0.081
H 2.264 2.798 -0.273
C 0.161 -0.116 -1.694

Bonds of each atom but hydrogen, with their lengths:
C2: H1 1.088, O10 1.423, H24 1.091, H29 1.085
C5: C8 1.532, C19 1.525, C27 1.526, H28 1.094
C8: C5 1.532, H17 1.093, H21 1.092, C26 1.530
O9: C23 1.416, C26 1.408
O10: C2 1.423, C26 1.408
C14: H4 1.081, H7 1.082, O15 1.431, C30 1.460
O15: C14 1.431, C30 1.423
C19: C5 1.525, H13 1.092, H20 1.086, H22 1.089
C23: H3 1.086, O9 1.416, H11 1.090, H12 1.091
C26: C8 1.530, O9 1.408, O10 1.408, C30 1.517
C27: C5 1.526, H6 1.090, H16 1.090, H25 1.092
C30: C14 1.460, O15 1.423, H18 1.085, C26 1.517

SMILES: COC(CC(C)C)(OC)[C@H]1CO1

Atoms in the order of the SMILES: C2, O10, C26, C8, C5, C19, C27, O9, C23, C30, C14, O15


23
C9H10O3S
C -0.147 -0.382 -1.599
H 2.502 -0.804 3.000
H -2.964 -1.582 -2.953
C 1.045 0.593 2.352
C 1.471 -0.542 3.230
O 0.770 1.708 2.714
H -1.367 1.148 1.059
C -2.026 -1.478 -2.432
C 0.830 0.704 -1.267
H 0.676 1.532 -1.961
O -1.193 2.701 -0.221
H -1.691 -3.546 -1.761
S 0.076 -2.009 -1.084
C -0.754 1.747 0.365
O 1.008 0.219 1.055
C -1.383 -2.517 -1.821
H 1.386 -0.246 4.269
H 0.855 -1.416 3.028
C -1.314 -0.254 -2.305
H -1.644 0.688 -2.716
H 1.338 2.113 0.290
C 0.670 1.266 0.140
H 1.857 0.359 -1.383

Bonds of each atom but hydrogen, with their lengths:
C1: C9 1.498, S13 1.721, C19 1.370
C4: C5 1.497, O6 1.204, O15 1.350
C5: H2 1.088, C4 1.497, H17 1.084, H18 1.088
O6: C4 1.204
C8: H3 1.078, C16 1.366, C19 1.422
C9: C1 1.498, H10 1.091, C22 1.524, H23 1.090
O11: C14 1.203
S13: C1 1.721, C16 1.712
C14: H7 1.103, O11 1.203, C22 1.520
O15: C4 1.350, C22 1.431
C16: C8 1.366, H12 1.076, S13 1.712
C19: C1 1.370, C8 1.422, H20 1.079
C22: C9 1.524, C14 1.520, O15 1.431, H21 1.089

Double bonds: C4=O6, O11=C14
Aromatic bonds: C1:S13, C1:C19, C8:C16, C8:C19, S13:C16

SMILES: CC(=O)O[C@H](C=O)Cc1cccs1

Atoms in the order of the SMILES: C5, C4, O6, O15, C22, C14, O11, C9, C1, C19, C8, C16, S13


32
C14H14N2O2
H 2.053 -2.172 -4.482
H 1.652 -1.552 1.239
O 0.398 4.295 4.568
H -2.073 0.053 1.789
C 0.869 2.388 2.703
H 1.602 -1.729 -0.381
H 0.098 -3.636 -4.891
C 0.057 -2.876 -4.125
C -0.372 2.527 3.305
C -0.056 -0.900 -2.141
H -1.087 0.605 -1.025
C -1.099 -2.711 -3.367
N -0.560 3.579 4.312
C -1.443 1.705 2.993
C -0.109 0.122 -1.039
H 1.674 3.050 2.981
O -1.660 3.676 4.833
H -0.632 -1.266 0.502
H 1.950 -0.432 -2.733
C 1.095 -1.072 -2.909
C 1.153 -2.054 -3.894
C 0.143 -0.504 0.341
H -1.958 -3.341 -3.545
H -2.055 -1.602 -1.801
H 0.644 0.895 -1.200
H -2.389 1.844 3.491
C -1.252 0.711 2.043
C -1.151 -1.731 -2.384
H 1.997 1.249 1.275
C -0.019 0.544 1.414
C 1.039 1.390 1.754
N 1.491 -1.057 0.370

Bonds of each atom but hydrogen, with their lengths:
O3: N13 1.223
C5: C9 1.386, H16 1.079, C31 1.388
C8: H7 1.080, C12 1.392, C21 1.389
C9: C5 1.386, N13 1.468, C14 1.386
C10: C15 1.504, C20 1.394, C28 1.396
C12: C8 1.392, H23 1.080, C28 1.389
N13: O3 1.223, C9 1.468, O17 1.221
C14: C9 1.386, H26 1.078, C27 1.388
C15: C10 1.504, H11 1.091, C22 1.536, H25 1.091
O17: N13 1.221
C20: C10 1.394, H19 1.082, C21 1.392
C21: H1 1.082, C8 1.389, C20 1.392
C22: C15 1.536, H18 1.099, C30 1.509, N32 1.457
C27: H4 1.082, C14 1.388, C30 1.394
C28: C10 1.396, C12 1.389, H24 1.083
C30: C22 1.509, C27 1.394, C31 1.397
C31: C5 1.388, H29 1.080, C30 1.397
N32: H2 1.013, H6 1.014, C22 1.457

Double bond: O3=N13
Aromatic bonds: C5:C9, C5:C31, C8:C12, C8:C21, C9:C14, C10:C20, C10:C28, C12:C28, C14:C27, C20:C21, C27:C30, C30:C31

SMILES: N[C@H](Cc1ccccc1)c1ccc([N+](=O)[O-])cc1

Atoms in the order of the SMILES: N32, C22, C15, C10, C20, C21, C8, C12, C28, C30, C31, C5, C9, N13, O3, O17, C14, C27


22
C8H10F2O2
C -0.782 2.529 1.091
C -0.973 -0.557 -0.500
H 1.331 -0.382 0.921
O -1.514 3.442 1.759
H -0.911 3.880 2.374
C -0.122 -1.598 -1.119
H 1.620 -0.292 -1.551
H 1.571 -1.817 -2.543
H -2.437 1.292 0.652
H -0.667 -2.381 -1.628
H 1.310 -3.160 -0.423
H -0.026 1.141 -1.282
C 1.500 -1.458 0.892
C 1.107 -2.099 -0.391
C -1.624 1.766 0.101
H -2.084 2.498 -0.566
O 0.393 2.368 1.286
C 1.246 -1.300 -1.654
C -0.812 0.757 -0.642
F 0.811 -2.020 1.927
F 2.821 -1.687 1.140
H -1.760 -0.921 0.154

Bonds of each atom but hydrogen, with their lengths:
C1: O4 1.347, C15 1.507, O17 1.202
C2: C6 1.480, C19 1.331, H22 1.086
O4: C1 1.347, H5 0.966
C6: C2 1.480, H10 1.081, C14 1.514, C18 1.499
C13: H3 1.090, C14 1.487, F20 1.364, F21 1.363
C14: C6 1.514, H11 1.081, C13 1.487, C18 1.501
C15: C1 1.507, H9 1.091, H16 1.092, C19 1.493
O17: C1 1.202
C18: C6 1.499, H7 1.080, H8 1.079, C14 1.501
C19: C2 1.331, H12 1.084, C15 1.493
F20: C13 1.364
F21: C13 1.363

Double bonds: C1=O17, C2=C19

SMILES: O=C(O)C/C=C/[C@H]1C[C@H]1C(F)F

Atoms in the order of the SMILES: O17, C1, O4, C15, C19, C2, C6, C18, C14, C13, F20, F21